Conformers of C=C[C@@H](Br)OC(=O)CCC(=O)O, calculated (gas phase, atoms numbered as in the SMILES, hydrogens last, ±0.4 kJ/mol)

{"conformer": "1", "shape": "C1-C2-C3-Br4 -128°; C2-C3-O5-C6 109°; C3-O5-C6-O7 -2°; O5-C6-C8-C9 147°; C6-C8-C9-C10 -66°", "energy_above_the_lowest_kj_per_mol": 0.00}
{"conformer": "2", "shape": "C1-C2-C3-Br4 -121°; C2-C3-O5-C6 156°; C3-O5-C6-O7 -4°; O5-C6-C8-C9 178°; C6-C8-C9-C10 -179°", "energy_above_the_lowest_kj_per_mol": 0.86}
{"conformer": "3", "shape": "C1-C2-C3-Br4 -122°; C2-C3-O5-C6 154°; C3-O5-C6-O7 0°; O5-C6-C8-C9 24°; C6-C8-C9-C10 60°", "energy_above_the_lowest_kj_per_mol": 1.19}
{"conformer": "4", "shape": "C1-C2-C3-Br4 112°; C2-C3-O5-C6 156°; C3-O5-C6-O7 -5°; O5-C6-C8-C9 170°; C6-C8-C9-C10 174°", "energy_above_the_lowest_kj_per_mol": 1.20}
{"conformer": "5", "shape": "C1-C2-C3-Br4 115°; C2-C3-O5-C6 153°; C3-O5-C6-O7 1°; O5-C6-C8-C9 25°; C6-C8-C9-C10 60°", "energy_above_the_lowest_kj_per_mol": 2.07}